# Electron affinities of radicals (computed, isolated molecules, 298.15 K, ±0.02 eV)

radical: anion | electron affinity (eV)
CC(C[CH]C(N)=O)c1ccccc1: CC(C[CH-]C(N)=O)c1ccccc1 | 1.636
CC(CCC([NH])=O)c1ccccc1: CC(CCC([NH-])=O)c1ccccc1 | 2.988
[C]#CN1CCC(C(C)C)CC1: [C-]#CN1CCC(C(C)C)CC1 | 1.938
[O]C(=O)c1ccccc1C(=O)O: O=C([O-])c1ccccc1C(=O)O | 4.690